# C58 fullerenes with a closed shell (±4 kcal/mol), computed

- C58 no. 1062: pairs of pentagons that share an edge 6, roundness (shortest over longest axis) 0.75, energy above the lowest C58 cage with a closed shell 53.7 kcal/mol
- C58 no. 803: pairs of pentagons that share an edge 6, roundness (shortest over longest axis) 0.72, energy above the lowest C58 cage with a closed shell 46.5 kcal/mol
- C58 no. 667: pairs of pentagons that share an edge 8, roundness (shortest over longest axis) 0.74, energy above the lowest C58 cage with a closed shell 83.3 kcal/mol
- C58 no. 1179: pairs of pentagons that share an edge 5, roundness (shortest over longest axis) 0.87, energy above the lowest C58 cage with a closed shell 26.3 kcal/mol
- C58 no. 581: pairs of pentagons that share an edge 8, roundness (shortest over longest axis) 0.77, energy above the lowest C58 cage with a closed shell 89.5 kcal/mol
- C58 no. 305: pairs of pentagons that share an edge 8, roundness (shortest over longest axis) 0.69, energy above the lowest C58 cage with a closed shell 86.6 kcal/mol
- C58 no. 527: pairs of pentagons that share an edge 7, roundness (shortest over longest axis) 0.73, energy above the lowest C58 cage with a closed shell 64.9 kcal/mol
- C58 no. 658: pairs of pentagons that share an edge 8, roundness (shortest over longest axis) 0.73, energy above the lowest C58 cage with a closed shell 92.8 kcal/mol
- C58 no. 228: pairs of pentagons that share an edge 10, roundness (shortest over longest axis) 0.60, energy above the lowest C58 cage with a closed shell 144.0 kcal/mol
- C58 no. 385: pairs of pentagons that share an edge 7, roundness (shortest over longest axis) 0.71, energy above the lowest C58 cage with a closed shell 69.0 kcal/mol
- C58 no. 509: pairs of pentagons that share an edge 9, roundness (shortest over longest axis) 0.65, energy above the lowest C58 cage with a closed shell 107.7 kcal/mol
- C58 no. 250: pairs of pentagons that share an edge 9, roundness (shortest over longest axis) 0.61, energy above the lowest C58 cage with a closed shell 130.1 kcal/mol

Over 970 cages, each further pair of touching pentagons costs about 22 kcal/mol.


# C60 fullerenes with a closed shell (from a machine-learned potential, ±0.17 eV)

| cage | pairs of pentagons that share an edge | roundness (shortest over longest axis) | energy above the lowest C60 cage with a closed shell (eV) |
| --- | --- | --- | --- |
| C60 no. 1806 | 4 | 0.92 | 3.27 |
| C60 no. 1470 | 5 | 0.75 | 5.04 |
| C60 no. 1811 | 6 | 0.87 | 5.14 |
| C60 no. 991 | 6 | 0.73 | 5.84 |
| C60 no. 1162 | 6 | 0.76 | 5.99 |
| C60 no. 1739 | 6 | 0.84 | 6.06 |
| C60 no. 1087 | 7 | 0.73 | 6.26 |
| C60 no. 826 | 7 | 0.81 | 6.47 |
| C60 no. 1180 | 7 | 0.72 | 6.85 |
| C60 no. 1491 | 7 | 0.80 | 6.96 |
| C60 no. 962 | 8 | 0.77 | 7.31 |
| C60 no. 1219 | 7 | 0.67 | 7.52 |
| C60 no. 1136 | 8 | 0.67 | 7.56 |
| C60 no. 609 | 8 | 0.70 | 7.62 |
| C60 no. 205 | 9 | 0.71 | 8.04 |
| C60 no. 1265 | 8 | 0.69 | 8.18 |
| C60 no. 596 | 8 | 0.67 | 8.20 |
| C60 no. 1271 | 8 | 0.71 | 8.27 |
| C60 no. 682 | 9 | 0.73 | 8.30 |
| C60 no. 1278 | 8 | 0.70 | 8.31 |
| C60 no. 438 | 9 | 0.70 | 8.42 |
| C60 no. 517 | 8 | 0.63 | 8.59 |
| C60 no. 541 | 9 | 0.66 | 9.02 |
| C60 no. 1225 | 8 | 0.63 | 9.77 |
| C60 no. 25 | 11 | 0.55 | 10.47 |
| C60 no. 489 | 12 | 0.63 | 11.20 |
| C60 no. 52 | 12 | 0.53 | 11.49 |
| C60 no. 129 | 11 | 0.57 | 11.59 |
| C60 no. 41 | 13 | 0.55 | 12.37 |
| C60 no. 177 | 12 | 0.59 | 12.44 |


# Isomers of C40 with a closed shell (±17 kJ/mol)

cage        pairs of pentagons that share an edge  roundness (shortest over longest axis)  energy above the lowest C40 cage with a closed shell (kJ/mol)
C40 no. 39  10                                     0.81                                    43
C40 no. 26  11                                     0.79                                    109
C40 no. 24  11                                     0.79                                    131
C40 no. 25  12                                     0.74                                    181
C40 no. 22  12                                     0.76                                    184
C40 no. 34  12                                     0.77                                    212
C40 no. 12  13                                     0.73                                    254
C40 no. 6   14                                     0.68                                    322
C40 no. 18  14                                     0.72                                    354
C40 no. 8   15                                     0.66                                    405
C40 no. 4   15                                     0.64                                    429
C40 no. 11  15                                     0.65                                    483


# Isomers of C56 with a closed shell (machine-learned potential, ±4 kcal/mol)

| cage | pairs of pentagons that share an edge | roundness (shortest over longest axis) | energy above the lowest C56 cage with a closed shell (kcal/mol) |
| --- | --- | --- | --- |
| C56 no. 845 | 6 | 0.76 | 57.5 |
| C56 no. 867 | 7 | 0.74 | 80.9 |
| C56 no. 20 | 13 | 0.53 | 208.6 |
| C56 no. 136 | 11 | 0.65 | 155.9 |
| C56 no. 719 | 8 | 0.78 | 94.0 |
| C56 no. 591 | 10 | 0.65 | 190.4 |
| C56 no. 795 | 7 | 0.76 | 76.1 |
| C56 no. 649 | 8 | 0.66 | 98.7 |
| C56 no. 70 | 12 | 0.59 | 187.3 |
| C56 no. 761 | 9 | 0.67 | 152.9 |
| C56 no. 675 | 8 | 0.69 | 116.3 |
| C56 no. 373 | 9 | 0.74 | 109.6 |